Enthalpies of homolysis (computed, gas phase, 298.15 K, some bonds left out, from a machine-learned potential, ±2 kJ/mol):

CSc1cc(S(N)(=O)=O)n[nH]1:

{"bond": "C-S", "radicals_formed": "[CH3] (methyl radical) + NS(=O)(=O)c1cc([S])[nH]n1", "enthalpy_of_homolysis_kj_per_mol": 271}
{"bond": "C-S", "radicals_formed": "C[S] + NS(=O)(=O)c1c[c][nH]n1", "enthalpy_of_homolysis_kj_per_mol": 390}
{"bond": "C-S", "radicals_formed": "CSc1c[c]n[nH]1 + N[S](=O)=O", "enthalpy_of_homolysis_kj_per_mol": 362}
{"bond": "N-S", "radicals_formed": "CSc1cc([S](=O)=O)n[nH]1 + [NH2] (amino radical)", "enthalpy_of_homolysis_kj_per_mol": 329}
{"bond": "C-H", "radicals_formed": "[CH2]Sc1cc(S(N)(=O)=O)n[nH]1 + [H] (hydrogen atom)", "enthalpy_of_homolysis_kj_per_mol": 401}
{"bond": "C-H", "radicals_formed": "CSc1[c]c(S(N)(=O)=O)n[nH]1 + [H] (hydrogen atom)", "enthalpy_of_homolysis_kj_per_mol": 514}
{"bond": "N-H", "radicals_formed": "CSc1cc(S([NH])(=O)=O)n[nH]1 + [H] (hydrogen atom)", "enthalpy_of_homolysis_kj_per_mol": 451}
{"bond": "N-H", "radicals_formed": "CSC1=CC(S(N)(=O)=O)=N[N]1 + [H] (hydrogen atom)", "enthalpy_of_homolysis_kj_per_mol": 407}

C#CCCC(C=C)=NC:

{"bond": "C-C", "radicals_formed": "[C]#C + [CH2]CC(C=C)=NC", "enthalpy_of_homolysis_kj_per_mol": 525}
{"bond": "C-C", "radicals_formed": "C#C[CH2] + [CH2]C(C=C)=NC", "enthalpy_of_homolysis_kj_per_mol": 289}
{"bond": "C-C", "radicals_formed": "C#CC[CH2] + C=C[C]=NC", "enthalpy_of_homolysis_kj_per_mol": 360}
{"bond": "C-C", "radicals_formed": "C#CCC[C]=NC + [CH]=C (vinyl radical)", "enthalpy_of_homolysis_kj_per_mol": 412}
{"bond": "C-N", "radicals_formed": "C#CCCC(=[N])C=C + [CH3] (methyl radical)", "enthalpy_of_homolysis_kj_per_mol": 305}
{"bond": "C-H", "radicals_formed": "[C]#CCCC(C=C)=NC + [H] (hydrogen atom)", "enthalpy_of_homolysis_kj_per_mol": 556}
{"bond": "C-H", "radicals_formed": "C#C[CH]CC(C=C)=NC + [H] (hydrogen atom)", "enthalpy_of_homolysis_kj_per_mol": 374}
{"bond": "C-H", "radicals_formed": "C#CC[CH]C(C=C)=NC + [H] (hydrogen atom)", "enthalpy_of_homolysis_kj_per_mol": 378}
{"bond": "C-H", "radicals_formed": "C#CCCC([C]=C)=NC + [H] (hydrogen atom)", "enthalpy_of_homolysis_kj_per_mol": 430}
{"bond": "C-H", "radicals_formed": "[CH]=CC(CCC#C)=NC + [H] (hydrogen atom)", "enthalpy_of_homolysis_kj_per_mol": 464}
{"bond": "C-H", "radicals_formed": "C#CCCC(C=C)=N[CH2] + [H] (hydrogen atom)", "enthalpy_of_homolysis_kj_per_mol": 344}

CC(CC#N)CC=O:

{"bond": "C-C", "radicals_formed": "[CH3] (methyl radical) + N#CC[CH]CC=O", "enthalpy_of_homolysis_kj_per_mol": 379}
{"bond": "C-C", "radicals_formed": "C[CH]CC=O + [CH2]C#N", "enthalpy_of_homolysis_kj_per_mol": 348}
{"bond": "C-C", "radicals_formed": "[CH2]C(C)CC=O + [C]#N", "enthalpy_of_homolysis_kj_per_mol": 513}
{"bond": "C-C", "radicals_formed": "C[CH]CC#N + [CH2]C=O", "enthalpy_of_homolysis_kj_per_mol": 350}
{"bond": "C-C", "radicals_formed": "[CH2]C(C)CC#N + [CH]=O (formyl radical)", "enthalpy_of_homolysis_kj_per_mol": 355}
{"bond": "C-H", "radicals_formed": "[CH2]C(CC#N)CC=O + [H] (hydrogen atom)", "enthalpy_of_homolysis_kj_per_mol": 429}
{"bond": "C-H", "radicals_formed": "C[C](CC#N)CC=O + [H] (hydrogen atom)", "enthalpy_of_homolysis_kj_per_mol": 414}
{"bond": "C-H", "radicals_formed": "CC([CH]C#N)CC=O + [H] (hydrogen atom)", "enthalpy_of_homolysis_kj_per_mol": 394}
{"bond": "C-H", "radicals_formed": "CC([CH]C=O)CC#N + [H] (hydrogen atom)", "enthalpy_of_homolysis_kj_per_mol": 386}
{"bond": "C-H", "radicals_formed": "CC(C[C]=O)CC#N + [H] (hydrogen atom)", "enthalpy_of_homolysis_kj_per_mol": 377}

CSn1ccnn1:

{"bond": "C-S", "radicals_formed": "[CH3] (methyl radical) + [S]n1ccnn1", "enthalpy_of_homolysis_kj_per_mol": 288}
{"bond": "N-S", "radicals_formed": "C[S] + C1=CN=N[N]1", "enthalpy_of_homolysis_kj_per_mol": 297}
{"bond": "C-H", "radicals_formed": "[CH2]Sn1ccnn1 + [H] (hydrogen atom)", "enthalpy_of_homolysis_kj_per_mol": 404}
{"bond": "C-H", "radicals_formed": "CSn1[c]cnn1 + [H] (hydrogen atom)", "enthalpy_of_homolysis_kj_per_mol": 508}
{"bond": "C-H", "radicals_formed": "CSn1c[c]nn1 + [H] (hydrogen atom)", "enthalpy_of_homolysis_kj_per_mol": 499}

CC(CN)C(F)(F)F:

{"bond": "C-C", "radicals_formed": "[CH3] (methyl radical) + NC[CH]C(F)(F)F", "enthalpy_of_homolysis_kj_per_mol": 383}
{"bond": "C-C", "radicals_formed": "C[CH]C(F)(F)F + [CH2]N", "enthalpy_of_homolysis_kj_per_mol": 346}
{"bond": "C-N", "radicals_formed": "[CH2]C(C)C(F)(F)F + [NH2] (amino radical)", "enthalpy_of_homolysis_kj_per_mol": 360}
{"bond": "C-C", "radicals_formed": "C[CH]CN + F[C](F)F", "enthalpy_of_homolysis_kj_per_mol": 419}
{"bond": "C-F", "radicals_formed": "CC(CN)[C](F)F + [F] (fluorine atom)", "enthalpy_of_homolysis_kj_per_mol": 533}
{"bond": "C-H", "radicals_formed": "[CH2]C(CN)C(F)(F)F + [H] (hydrogen atom)", "enthalpy_of_homolysis_kj_per_mol": 429}
{"bond": "C-H", "radicals_formed": "C[C](CN)C(F)(F)F + [H] (hydrogen atom)", "enthalpy_of_homolysis_kj_per_mol": 415}
{"bond": "C-H", "radicals_formed": "CC([CH]N)C(F)(F)F + [H] (hydrogen atom)", "enthalpy_of_homolysis_kj_per_mol": 383}
{"bond": "N-H", "radicals_formed": "CC(C[NH])C(F)(F)F + [H] (hydrogen atom)", "enthalpy_of_homolysis_kj_per_mol": 415}

CCC1CN(Cl)CCO1:

{"bond": "C-C", "radicals_formed": "[CH3] (methyl radical) + [CH2]C1CN(Cl)CCO1", "enthalpy_of_homolysis_kj_per_mol": 381}
{"bond": "C-C", "radicals_formed": "[CH2]C (ethyl radical) + ClN1C[CH]OCC1", "enthalpy_of_homolysis_kj_per_mol": 372}
{"bond": "Cl-N", "radicals_formed": "CCC1C[N]CCO1 + [Cl] (chlorine atom)", "enthalpy_of_homolysis_kj_per_mol": 245}
{"bond": "C-H", "radicals_formed": "[CH2]CC1CN(Cl)CCO1 + [H] (hydrogen atom)", "enthalpy_of_homolysis_kj_per_mol": 425}
{"bond": "C-H", "radicals_formed": "C[CH]C1CN(Cl)CCO1 + [H] (hydrogen atom)", "enthalpy_of_homolysis_kj_per_mol": 419}
{"bond": "C-H", "radicals_formed": "CC[C]1CN(Cl)CCO1 + [H] (hydrogen atom)", "enthalpy_of_homolysis_kj_per_mol": 403}
{"bond": "C-H", "radicals_formed": "CCC1[CH]N(Cl)CCO1 + [H] (hydrogen atom)", "enthalpy_of_homolysis_kj_per_mol": 404}
{"bond": "C-H", "radicals_formed": "CCC1CN(Cl)C[CH]O1 + [H] (hydrogen atom)", "enthalpy_of_homolysis_kj_per_mol": 407}

CC#CC(=O)CC(=O)c1ccc(F)cc1:

{"bond": "C-C", "radicals_formed": "[CH3] (methyl radical) + [C]#CC(=O)CC(=O)c1ccc(F)cc1", "enthalpy_of_homolysis_kj_per_mol": 533}
{"bond": "C-C", "radicals_formed": "[C]#CC + O=[C]CC(=O)c1ccc(F)cc1", "enthalpy_of_homolysis_kj_per_mol": 489}
{"bond": "C-C", "radicals_formed": "CC#C[C]=O + [CH2]C(=O)c1ccc(F)cc1", "enthalpy_of_homolysis_kj_per_mol": 320}
{"bond": "C-C", "radicals_formed": "[CH2]C(=O)C#CC + O=[C]c1ccc(F)cc1", "enthalpy_of_homolysis_kj_per_mol": 323}
{"bond": "C-C", "radicals_formed": "CC#CC(=O)C[C]=O + Fc1cc[c]cc1", "enthalpy_of_homolysis_kj_per_mol": 420}
{"bond": "C-F", "radicals_formed": "CC#CC(=O)CC(=O)c1cc[c]cc1 + [F] (fluorine atom)", "enthalpy_of_homolysis_kj_per_mol": 531}
{"bond": "C-H", "radicals_formed": "[CH2]C#CC(=O)CC(=O)c1ccc(F)cc1 + [H] (hydrogen atom)", "enthalpy_of_homolysis_kj_per_mol": 378}
{"bond": "C-H", "radicals_formed": "CC#CC(=O)[CH]C(=O)c1ccc(F)cc1 + [H] (hydrogen atom)", "enthalpy_of_homolysis_kj_per_mol": 392}
{"bond": "C-H", "radicals_formed": "CC#CC(=O)CC(=O)c1[c]cc(F)cc1 + [H] (hydrogen atom)", "enthalpy_of_homolysis_kj_per_mol": 472}
{"bond": "C-H", "radicals_formed": "CC#CC(=O)CC(=O)c1c[c]c(F)cc1 + [H] (hydrogen atom)", "enthalpy_of_homolysis_kj_per_mol": 482}

OB(O)NC(=S)Nc1ccncc1:

{"bond": "B-O", "radicals_formed": "[OH] (hydroxyl radical) + O[B]NC(=S)Nc1ccncc1", "enthalpy_of_homolysis_kj_per_mol": 633}
{"bond": "B-N", "radicals_formed": "O[B]O + [NH]C(=S)Nc1ccncc1", "enthalpy_of_homolysis_kj_per_mol": 510}
{"bond": "C-N", "radicals_formed": "[NH]B(O)O + S=[C]Nc1ccncc1", "enthalpy_of_homolysis_kj_per_mol": 438}
{"bond": "C-N", "radicals_formed": "OB(O)N[C]=S + [NH]c1ccncc1", "enthalpy_of_homolysis_kj_per_mol": 347}
{"bond": "C-N", "radicals_formed": "[NH]C(=S)NB(O)O + [c]1ccncc1", "enthalpy_of_homolysis_kj_per_mol": 389}
{"bond": "O-H", "radicals_formed": "[O]B(O)NC(=S)Nc1ccncc1 + [H] (hydrogen atom)", "enthalpy_of_homolysis_kj_per_mol": 443}
{"bond": "N-H", "radicals_formed": "OB(O)[N]C(=S)Nc1ccncc1 + [H] (hydrogen atom)", "enthalpy_of_homolysis_kj_per_mol": 436}
{"bond": "N-H", "radicals_formed": "OB(O)NC(=S)[N]c1ccncc1 + [H] (hydrogen atom)", "enthalpy_of_homolysis_kj_per_mol": 391}
{"bond": "C-H", "radicals_formed": "OB(O)NC(=S)Nc1[c]cncc1 + [H] (hydrogen atom)", "enthalpy_of_homolysis_kj_per_mol": 465}
{"bond": "C-H", "radicals_formed": "OB(O)NC(=S)Nc1c[c]ncc1 + [H] (hydrogen atom)", "enthalpy_of_homolysis_kj_per_mol": 451}